A molecule relaxed and distorted, computed positions (Å). Atoms in the order of the SMILES, hydrogens last

C=C(C)[C@@H]1[C@@H]2[C@H]1[C@@H]2S(C)(=O)=O

Relaxed:
23
positions
C 2.554 -0.832 -1.351
C 1.346 -0.353 -1.659
C 0.974 0.059 -3.050
C 0.257 -0.200 -0.647
C 0.656 0.080 0.774
C 0.133 -1.276 0.391
C -0.475 -0.532 1.521
S -2.146 0.087 1.496
C -1.983 1.656 2.294
O -2.570 0.326 0.148
O -2.920 -0.769 2.348
H 2.811 -1.133 -0.344
H 3.316 -0.939 -2.109
H 0.677 1.108 -3.073
H 0.120 -0.520 -3.404
H 1.803 -0.085 -3.740
H -0.653 0.248 -1.020
H 1.630 0.340 1.150
H 0.636 -2.226 0.422
H -0.260 -0.906 2.515
H -2.986 2.073 2.338
H -1.591 1.508 3.297
H -1.329 2.288 1.701

0.160 eV higher:
23
positions
C 2.554 -0.832 -1.351
C 1.346 -0.353 -1.659
C 0.974 0.059 -3.050
C 0.257 -0.200 -0.647
C 0.656 0.080 0.774
C 0.133 -1.276 0.391
C -0.475 -0.532 1.521
S -2.146 0.087 1.496
C -1.983 1.656 2.294
O -2.570 0.326 0.148
O -2.920 -0.769 2.348
H 2.811 -1.133 -0.344
H 3.316 -0.939 -2.109
H 0.677 1.108 -3.073
H 0.120 -0.520 -3.404
H 1.803 -0.085 -3.740
H -0.653 0.248 -1.020
H 1.630 0.340 1.150
H 0.636 -2.226 0.422
H -0.238 -0.945 2.614
H -2.986 2.073 2.338
H -1.591 1.508 3.297
H -1.329 2.288 1.701